Electron affinities of radicals (calculated, gas phase, 298.15 K, ±3 kJ/mol):

radical: anion; electron affinity (kJ/mol)
CC(=O)OCCCOC(=O)[CH]C(C)c1cn[nH]n1: CC(=O)OCCCOC(=O)[CH-]C(C)c1cn[nH]n1; 178.8
CC(=O)OC(=O)C(N)=C(O)C1(COC(=O)[CH]N)Cc2snnc2N1: CC(=O)OC(=O)C(N)=C(O)C1(COC(=O)[CH-]N)Cc2snnc2N1; 186.0
CC(=O)OC(=O)C([NH])=C(O)C1(COC(=O)CN)Cc2snnc2N1: CC(=O)OC(=O)C([NH-])=C(O)C1(COC(=O)CN)Cc2snnc2N1; 191.6
CC(=O)OCc1cnccc1CC[N]c1ccn(C=O)c1: CC(=O)OCc1cnccc1CC[N-]c1ccn(C=O)c1; 199.0
[CH2]C(=O)OCc1cnccc1CCNc1ccn(C=O)c1: [CH2-]C(=O)OCc1cnccc1CCNc1ccn(C=O)c1; 224.4
[CH2]C(=O)OCCCOC(=O)CC(C)c1cn[nH]n1: [CH2-]C(=O)OCCCOC(=O)CC(C)c1cn[nH]n1; 238.5
[CH2]C(=O)Nc1snnc1CF: [CH2-]C(=O)Nc1snnc1CF; 258.8
[CH2]C(=O)ON(CN)C(N)(O)Cc1nnns1: [CH2-]C(=O)ON(CN)C(N)(O)Cc1nnns1; 261.8
[CH2]C(=O)OC(=O)c1ccnnc1: [CH2-]C(=O)OC(=O)c1ccnnc1; 273.9
[CH2]C(=O)OB(O)N(CN)c1nnno1: [CH2-]C(=O)OB(O)N(CN)c1nnno1; 283.8
CC(=O)OC(=O)C(N)=C([O])C1(COC(=O)CN)Cc2snnc2N1: CC(=O)OC(=O)C(N)=C([O-])C1(COC(=O)CN)Cc2snnc2N1; 290.1
CC(=O)ON(CN)C([NH])(O)Cc1nnns1: CC(=O)ON(CN)C([NH-])(O)Cc1nnns1; 292.1
CC(=O)ON(CN)C(N)([O])Cc1nnns1: CC(=O)ON(CN)C(N)([O-])Cc1nnns1; 345.3
CC(=O)[N]c1snnc1CF: CC(=O)[N-]c1snnc1CF; 351.0
CC(=O)OCCCOC(=O)CC(C)C1=N[N]N=C1: CC(=O)OCCCOC(=O)CC(C)c1cn[n-]n1; 355.4
CC(=O)OB([O])N(CN)c1nnno1: CC(=O)OB([O-])N(CN)c1nnno1; 424.9